## Enthalpies of isomers (computed, gas phase, 298.15 K)

### C13H16 (±2 kJ/mol)

isomer: relative enthalpy (kJ/mol)
CC#CCc1cccc(C(C)C)c1: 48
CC/C=C/C=C/Cc1ccccc1: 0

### C8H15NO (±1.9 kJ/mol)

C=CC/C=C(\O)CN(C)C: 136
NC/C=C(\O)CC1CCC1: 104
C=C[C@@H]1CCC[C@H](CO)N1: 54
CC(=O)C/C=N/CC(C)C: 30
C1CC[C@@H]2CCN[C@@H]2OC1: 30
C1C[C@@H]2COCC[C@H]2CN1: 20
C[C@@H]1NCC[C@@H]2CCO[C@@H]21: 18
C=CCCCCNC(C)=O: 0

### C7H10O (±0.8 kJ/mol)

O=CC/C=C\C1CC1: 7
O=CC/C=C/C1CC1: 0